Isomers, calculated (isolated molecules, 298.15 K)

C10H11NO2Si (±3 kJ/mol):

| isomer | ΔH relative to the lowest isomer listed (kJ/mol) |
| --- | --- |
| C#CC[SiH2]Cc1ccc([N+](=O)[O-])cc1 | 354.6 |
| N#Cc1ccc([SiH2]OC[C@H]2CO2)cc1 | 23.9 |
| N#Cc1ccc(CC(=O)OC[SiH3])cc1 | 0.0 |

C3H4BN3O3S (±2 kJ/mol):

| isomer | ΔH relative to the lowest isomer listed (kJ/mol) |
| --- | --- |
| O/N=C\OB(O)c1nncs1 | 260.9 |
| NC(=O)OB(O)c1nncs1 | 0.0 |

C11H20N2S (±1 kJ/mol):

| isomer | ΔH relative to the lowest isomer listed (kJ/mol) |
| --- | --- |
| C1CC[C@H]2NCS[C@@]23CCNC[C@@H]3C1 | 30.8 |
| C1CC[C@H]2NCS[C@]23CCNC[C@@H]3C1 | 6.8 |
| C1CC[C@H]2NCS[C@@]23CCNC[C@H]3C1 | 2.4 |
| C1CC[C@H]2NCS[C@]23CCNC[C@H]3C1 | 0.0 |

C11H8N6 (±3 kJ/mol):

| isomer | ΔH relative to the lowest isomer listed (kJ/mol) |
| --- | --- |
| CN(CC#N)c1cnnc2ncc(C#N)cc12 | 100.4 |
| C(=C\n1cnnn1)/c1cnc2cnccc2c1 | 74.2 |
| c1ccc2nc(/N=N/c3cc[nH]n3)cnc2c1 | 59.6 |
| c1ccc2cc(/N=N/c3nnc[nH]3)ncc2c1 | 36.3 |
| C(=N\c1ncccn1)/c1ccc2[nH]nnc2c1 | 0.0 |